Calculated bond strengths (isolated molecules, 298.15 K, machine-learned potential, ±0.5 kcal/mol)

**C=C(O)CC#CC**

bond: radicals formed; bond dissociation enthalpy (kcal/mol)
C-H: C=C(O)[CH]C#CC + hydrogen atom, [H]; 80.7
O-H: C=C([O])CC#CC + hydrogen atom, [H]; 84.7
C-C: C=[C]O + [CH2]C#CC; 89.9
C-H: [CH2]C#CCC(=C)O + hydrogen atom, [H]; 91.1
C-O: C=[C]CC#CC + hydroxyl radical, [OH]; 110.5
C-C: [CH2]C(=C)O + [C]#CC; 111.7
C-H: [CH]=C(O)CC#CC + hydrogen atom, [H]; 113.8
C-C: [C]#CCC(=C)O + methyl radical, [CH3]; 125.8

**COC(=O)c1c[nH]c2cc(C(N)=O)ccc12**

C-O: methyl radical, [CH3] + NC(=O)c1ccc2c(C([O])=O)c[nH]c2c1; 87.9
N-H: COC(=O)C1=C[N]c2cc(C(N)=O)ccc21 + hydrogen atom, [H]; 95.7
C-N: COC(=O)c1c[nH]c2cc([C]=O)ccc12 + amino radical, [NH2]; 98.0
C-H: [CH2]OC(=O)c1c[nH]c2cc(C(N)=O)ccc12 + hydrogen atom, [H]; 99.0
C-O: methoxy radical, C[O] + NC(=O)c1ccc2c([C]=O)c[nH]c2c1; 99.8
C-C: COC(=O)c1c[nH]c2c[c]ccc12 + N[C]=O; 101.9
N-H: COC(=O)c1c[nH]c2cc(C([NH])=O)ccc12 + hydrogen atom, [H]; 110.4
C-H: COC(=O)c1c[nH]c2cc(C(N)=O)[c]cc12 + hydrogen atom, [H]; 111.0
C-H: COC(=O)c1c[nH]c2[c]c(C(N)=O)ccc12 + hydrogen atom, [H]; 113.2
C-H: COC(=O)c1c[nH]c2cc(C(N)=O)c[c]c12 + hydrogen atom, [H]; 114.7
C-C: CO[C]=O + NC(=O)c1ccc2[c]c[nH]c2c1; 117.4
C-H: COC(=O)c1[c][nH]c2cc(C(N)=O)ccc12 + hydrogen atom, [H]; 120.3

**CC(=O)NCCCC(=O)O**

C-C: [CH2]NC(C)=O + [CH2]CC(=O)O; 84.5
C-C: [CH2]CNC(C)=O + [CH2]C(=O)O; 87.9
C-C: methyl radical, [CH3] + O=[C]NCCCC(=O)O; 88.5
C-H: CC(=O)N[CH]CCC(=O)O + hydrogen atom, [H]; 91.5
C-H: CC(=O)NCC[CH]C(=O)O + hydrogen atom, [H]; 93.7
C-C: [CH2]CCNC(C)=O + O=[C]O; 94.1
C-N: CC([NH])=O + [CH2]CCC(=O)O; 96.9
C-N: acetyl radical, C[C]=O + [NH]CCCC(=O)O; 97.1
C-H: CC(=O)NC[CH]CC(=O)O + hydrogen atom, [H]; 98.4
C-H: [CH2]C(=O)NCCCC(=O)O + hydrogen atom, [H]; 98.9
N-H: CC(=O)[N]CCCC(=O)O + hydrogen atom, [H]; 108.0
C-O: CC(=O)NCCC[C]=O + hydroxyl radical, [OH]; 109.7
O-H: CC(=O)NCCCC([O])=O + hydrogen atom, [H]; 109.9

**C=CCC(=O)Nc1cccc(CN)c1**

C-C: allyl radical, [CH2]C=C + NCc1cccc(N[C]=O)c1; 73.1
C-N: [CH2]c1cccc(NC(=O)CC=C)c1 + amino radical, [NH2]; 74.8
C-H: C=CCC(=O)Nc1cccc([CH]N)c1 + hydrogen atom, [H]; 82.1
C-H: C=C[CH]C(=O)Nc1cccc(CN)c1 + hydrogen atom, [H]; 82.7
C-N: C=CC[C]=O + [NH]c1cccc(CN)c1; 84.4
C-C: C=CCC(=O)Nc1c[c]ccc1 + [CH2]N; 95.5
C-C: vinyl radical, [CH]=C + [CH2]C(=O)Nc1cccc(CN)c1; 97.1
N-H: C=CCC(=O)[N]c1cccc(CN)c1 + hydrogen atom, [H]; 98.6
N-H: C=CCC(=O)Nc1cccc(C[NH])c1 + hydrogen atom, [H]; 99.8
C-H: C=[C]CC(=O)Nc1cccc(CN)c1 + hydrogen atom, [H]; 108.2
C-H: [CH]=CCC(=O)Nc1cccc(CN)c1 + hydrogen atom, [H]; 111.3
C-N: C=CCC([NH])=O + NCc1c[c]ccc1; 112.1
C-H: C=CCC(=O)Nc1c[c]cc(CN)c1 + hydrogen atom, [H]; 112.5
C-H: C=CCC(=O)Nc1cc[c]c(CN)c1 + hydrogen atom, [H]; 113.2
C-H: C=CCC(=O)Nc1[c]c(CN)ccc1 + hydrogen atom, [H]; 113.3
C-H: C=CCC(=O)Nc1[c]ccc(CN)c1 + hydrogen atom, [H]; 113.7